**Computed effects of one substituent (gas phase, 298.15 K, ±2 kJ/mol)**

Bond dissociation enthalpy:

substituent: molecule | product | bond dissociation enthalpy (kJ/mol)
- aminomethyl: CC(O)CCN | [CH3] + NCC[CH]O | 357
- dimethylamino: CC(O)CN(C)C | [CH3] + CN(C)C[CH]O | 360
- nitro: CC(O)C[N+](=O)[O-] | [CH3] + O=[N+]([O-])C[CH]O | 362
- methyl: CCC(C)O | CC[CH]O + [CH3] | 365
- methoxy: COCC(C)O | COC[CH]O + [CH3] | 366

Deprotonation enthalpy:

substituent: molecule | product | deprotonation enthalpy (kJ/mol)
- difluoromethyl: N#CCC(=O)C(=O)CC(F)F | N#C[CH-]C(=O)C(=O)CC(F)F | 1337
- chloromethyl: N#CCC(=O)C(=O)CCCl | N#C[CH-]C(=O)C(=O)CCCl | 1349
- vinyl: C=CCC(=O)C(=O)CC#N | C=CCC(=O)C(=O)[CH-]C#N | 1361
- benzyl: N#CCC(=O)C(=O)CCc1ccccc1 | N#C[CH-]C(=O)C(=O)CCc1ccccc1 | 1365
- H: CC(=O)C(=O)CC#N | CC(=O)C(=O)[CH-]C#N | 1370

Hydrogenation of the C=O bond with [H][H]:

substituent: molecule | product | reaction enthalpy (kJ/mol)
- carboxy: NC(=O)CC(=O)C(=O)O | NC(=O)CC(O)C(=O)O | -103
- cyanomethyl: N#CCC(=O)CC(N)=O | N#CCC(O)CC(N)=O | -86
- fluoromethyl: NC(=O)CC(=O)CF | NC(=O)CC(O)CF | -83
- H: NC(=O)CC=O | NC(=O)CCO | -82
- ethyl: CCC(=O)CC(N)=O | CCC(O)CC(N)=O | -65